## Computed molecules in contact (isolated molecules, best geometry found, against the relaxed molecules far apart, machine-learned potential, ±0.004 eV)

pair: binding energy (eV), closest contact
O=C1C[C@@H]1Br with N: 0.219, H···N 2.85 Å
C[SiH2][SiH3] with C=C: 0.081, H···H 2.59 Å
O/N=C(/Br)CS with C=C: 0.201, H···C 2.35 Å
CN(C=O)CO with CC(=O)O: 0.594, O···H 1.76 Å
C#C with [H][H]: 0.016, C···H 3.14 Å
C=CCN(C)C with c1cc[nH]c1: 0.360, N···H 1.96 Å
FC=S with F: 0.187, S···H 2.34 Å
[SiH3]/C=C/C[SiH3] with F: 0.169, C···H 2.18 Å
C with C=O: 0.047, H···H 2.53 Å
SC1CCCC1 with S: 0.139, H···H 2.63 Å
C#N with O=c1cc[nH]c(=O)[nH]1: 0.282, H···O 2.00 Å
[SiH3]N1CC1 with CC(=O)O: 0.209, H···O 2.59 Å

12
O=C1C[C@@H]1Br and N, binding energy 0.219 eV
O 1.74 -0.71 0.73
C 0.66 -0.87 0.24
C -0.75 -1.22 0.41
C -0.13 -0.96 -0.99
Br 0.15 -2.43 -2.17
H -1.45 -0.47 0.76
H -0.98 -2.25 0.67
H -0.43 -0.06 -1.50
N 0.13 2.03 0.36
H 0.40 1.89 1.33
H 0.99 2.14 -0.15
H -0.35 2.91 0.32

17
C[SiH2][SiH3] and C=C, binding energy 0.081 eV
C -0.88 1.13 1.28
Si -1.23 0.89 -0.54
Si 0.53 1.65 -1.86
H -0.75 2.18 1.51
H 0.02 0.59 1.57
H -1.71 0.75 1.89
H -1.47 -0.55 -0.84
H -2.46 1.62 -0.92
H 1.77 0.89 -1.57
H 0.79 3.08 -1.58
H 0.22 1.50 -3.29
C 0.36 -2.51 1.10
C 1.36 -2.06 0.35
H -0.67 -2.38 0.80
H 0.54 -3.02 2.04
H 2.39 -2.19 0.65
H 1.18 -1.56 -0.59

16
O/N=C(/Br)CS and C=C, binding energy 0.201 eV
O -0.73 -0.15 -0.07
N 0.63 -0.24 -0.39
C 0.85 -1.27 -1.11
Br 2.65 -1.57 -1.56
C -0.16 -2.25 -1.58
S -0.54 -3.50 -0.32
H -0.75 0.67 0.44
H 0.21 -2.79 -2.44
H -1.07 -1.72 -1.86
H -1.07 -2.63 0.55
C -0.25 2.92 0.87
C 0.23 2.23 1.91
H 0.23 2.88 -0.10
H -1.11 3.56 0.97
H -0.23 2.27 2.88
H 1.10 1.59 1.80